# Computed conformers (gas phase, atoms numbered as in the SMILES, hydrogens last, from a machine-learned potential, ±0.1 kcal/mol)

## O=Cc1c[nH]c(C(F)F)c1

conformer: shape | relative energy (kcal/mol)
1: O1-C2-C3-C4 180°; N5-C6-C7-F8 59° | 0.00
2: O1-C2-C3-C4 1°; N5-C6-C7-F8 58° | 0.48

## N#C[C@@](N)(CO)CCO

1: C2-C3-N4-H10 -76°; C2-C3-C5-O6 -179°; C3-C5-O6-H14 46°; C2-C3-C7-C8 50°; C3-C7-C8-O9 64°; hydrogen bond N4-H···O9 2.08 Å; hydrogen bond O6-H···N4 2.25 Å | 0.00
2: C2-C3-N4-H10 66°; C2-C3-C5-O6 -63°; C3-C5-O6-H14 76°; C2-C3-C7-C8 60°; C3-C7-C8-O9 69°; hydrogen bond O9-H···N4 2.09 Å | 1.15
3: C2-C3-N4-H10 -62°; C2-C3-C5-O6 47°; C3-C5-O6-H14 73°; C2-C3-C7-C8 -59°; C3-C7-C8-O9 -75°; hydrogen bond O6-H···O9 1.85 Å | 2.23
4: C2-C3-N4-H10 -34°; C2-C3-C5-O6 -155°; C3-C5-O6-H14 -47°; C2-C3-C7-C8 -165°; C3-C7-C8-O9 -47°; hydrogen bond O6-H···O9 1.90 Å; hydrogen bond O9-H···N4 1.99 Å | 2.93
5: C2-C3-N4-H10 -76°; C2-C3-C5-O6 -180°; C3-C5-O6-H14 50°; C2-C3-C7-C8 -77°; C3-C7-C8-O9 58° | 3.18

## CC(C)(C)[C@@H]1CCC=C[C@@H]1OC(F)(F)F

1: C1-C2-C5-C6 168°; C9-C10-O11-C12 83°; C10-O11-C12-F13 -61° | 0.00
2: C1-C2-C5-C6 -154°; C9-C10-O11-C12 131°; C10-O11-C12-F13 56° | 3.67